Conformers (computed, isolated molecules, atoms numbered as in the SMILES, hydrogens last, machine-learned potential, ±0.1 kcal/mol)

O=[N+]([O-])CO/N=C(/Br)c1nc2nc(SCCCO)[nH]c2nc1F:

conformer  shape                                                                                                                             ΔE (kcal/mol)
1          O1-N2-C4-O5 178°; N2-C4-O5-N6 -80°; C4-O5-N6-C7 169°; N6-C7-C9-N10 90°; N12-C13-S14-C15 -8°; hydrogen bond O18-H···N12 2.00 Å     0.00
2          O1-N2-C4-O5 -177°; N2-C4-O5-N6 -173°; C4-O5-N6-C7 180°; N6-C7-C9-N10 120°; N12-C13-S14-C15 -7°; hydrogen bond O18-H···N12 2.00 Å  3.41
3          O1-N2-C4-O5 -180°; N2-C4-O5-N6 -79°; C4-O5-N6-C7 178°; N6-C7-C9-N10 119°; N12-C13-S14-C15 2°                                      4.76
4          O1-N2-C4-O5 1°; N2-C4-O5-N6 81°; C4-O5-N6-C7 -166°; N6-C7-C9-N10 123°; N12-C13-S14-C15 -1°                                        4.78

O=[N+]([O-])COc1c(C(F)(F)F)nsc1Br:

conformer  shape                                                                  ΔE (kcal/mol)
1          O1-N2-C4-O5 -16°; N2-C4-O5-C6 80°; C4-O5-C6-C7 63°; C6-C7-C8-F9 156°   0.00
2          O1-N2-C4-O5 3°; N2-C4-O5-C6 -81°; C4-O5-C6-C7 -172°; C6-C7-C8-F9 59°   0.51
3          O1-N2-C4-O5 14°; N2-C4-O5-C6 -76°; C4-O5-C6-C7 121°; C6-C7-C8-F9 134°  0.69
4          O1-N2-C4-O5 166°; N2-C4-O5-C6 69°; C4-O5-C6-C7 -136°; C6-C7-C8-F9 59°  0.77

O=[N+]([O-])CS[C@@H]1NCc2cc(/C=N/c3cnncn3)cnc2N1:

conformer  shape                                                                                              ΔE (kcal/mol)
1          O1-N2-C4-S5 105°; N2-C4-S5-C6 72°; C4-S5-C6-N7 157°; C10-C11-C12-N13 1°; C12-N13-C14-C15 -155°     0.00
2          O1-N2-C4-S5 34°; N2-C4-S5-C6 80°; C4-S5-C6-N7 -60°; C10-C11-C12-N13 -2°; C12-N13-C14-C15 153°      0.82
3          O1-N2-C4-S5 -74°; N2-C4-S5-C6 71°; C4-S5-C6-N7 158°; C10-C11-C12-N13 180°; C12-N13-C14-C15 155°    1.13
4          O1-N2-C4-S5 63°; N2-C4-S5-C6 -83°; C4-S5-C6-N7 -58°; C10-C11-C12-N13 -178°; C12-N13-C14-C15 -153°  1.29